# Computed enthalpies of isomers (gas phase, 298.15 K)

## C12H9NOS2 (±3 kJ/mol)

isomer                             enthalpy above the lowest of these (kJ/mol)
C[S@@](=O)c1ccc(-c2ccc(C#N)cc2)s1  153
OCc1cccc2cc(S)c3ncsc3c12           0

## C10H17FO (±0.9 kJ/mol)

isomer                                  enthalpy above the lowest of these (kJ/mol)
CO[C@@H]1CC[C@@H]2CC[C@H](F)[C@@H]2C1   8
CO[C@@H]1CC[C@@H]2CC[C@H](F)[C@H]2C1    4
CO[C@@H]1CC[C@@H]2CC[C@@H](F)[C@@H]2C1  2
CO[C@@H]1CC[C@@H]2CC[C@@H](F)[C@H]2C1   0